# Heats of reaction, computed (isolated molecules, 298.15 K, machine-learned potential, ±2 kJ/mol)

| reaction | reaction enthalpy (kJ/mol) | ΔG (kJ/mol) |
| --- | --- | --- |
| CC(=O)NC(Cl)C=CCl + Cl -> CC(=O)NCC=CCl + ClCl | 121 | 120 |
| C=CCl + CCNC(C)=O -> CC(=O)NCC=CCl + C | -18 | -9 |